Computed loss of hydrogen from the alcohol by substituent (gas phase, 298.15 K, machine-learned potential, ±3 kJ/mol)

substituent	molecule	product	reaction enthalpy (kJ/mol)
hydroxy	OC(O)Cc1ccccc1	O=C(O)Cc1ccccc1 + [H][H]	16.2
methoxy	COC(O)Cc1ccccc1	COC(=O)Cc1ccccc1 + [H][H]	14.5
chloromethyl	OC(CCl)Cc1ccccc1	O=C(CCl)Cc1ccccc1 + [H][H]	77.7
acetyl	CC(=O)C(O)Cc1ccccc1	CC(=O)C(=O)Cc1ccccc1 + [H][H]	81.5
fluoromethyl	OC(CF)Cc1ccccc1	O=C(CF)Cc1ccccc1 + [H][H]	75.2
4-fluorophenyl	OC(Cc1ccccc1)c1ccc(F)cc1	O=C(Cc1ccccc1)c1ccc(F)cc1 + [H][H]	57.8
methoxymethyl	COCC(O)Cc1ccccc1	COCC(=O)Cc1ccccc1 + [H][H]	73.3
dimethylamino	CN(C)C(O)Cc1ccccc1	CN(C)C(=O)Cc1ccccc1 + [H][H]	6.1
methyl	CC(O)Cc1ccccc1	CC(=O)Cc1ccccc1 + [H][H]	64.9
vinyl	C=CC(O)Cc1ccccc1	C=CC(=O)Cc1ccccc1 + [H][H]	60.0
cyanomethyl	N#CCC(O)Cc1ccccc1	N#CCC(=O)Cc1ccccc1 + [H][H]	73.6
cyclopropyl	OC(Cc1ccccc1)C1CC1	O=C(Cc1ccccc1)C1CC1 + [H][H]	52.7